Deprotonation enthalpies, calculated (gas phase, 298.15 K, ±2 kJ/mol)

CC(C)C1CN(C(=O)O)CCO1

| ion formed | atom | deprotonation enthalpy (kJ/mol) |
| --- | --- | --- |
| CC(C)C1CN(C(=O)[O-])CCO1 | O | 1429 |

CC(C)C1CN(C(N)=O)CCO1

| ion formed | atom | deprotonation enthalpy (kJ/mol) |
| --- | --- | --- |
| CC(C)C1CN(C([NH-])=O)CCO1 | N | 1489 |

CC(C)C1CN(CO)CCO1

| ion formed | atom | deprotonation enthalpy (kJ/mol) |
| --- | --- | --- |
| CC(C)C1CN(C[O-])CCO1 | O | 1536 |

CC(C)C1CN(S(C)(=O)=O)CCO1

| ion formed | atom | deprotonation enthalpy (kJ/mol) |
| --- | --- | --- |
| [CH2-]S(=O)(=O)N1CCOC(C(C)C)C1 | C | 1520 |